**Reaction energies (computed, gas phase, 298.15 K, from a machine-learned potential, ±4 kJ/mol)**

reaction: type | heat of reaction (kJ/mol)
C#Cc1cc2ccc(-c3ccccc3)cc2o1 + hydrogen, [H][H] ⇌ C=Cc1cc2ccc(-c3ccccc3)cc2o1: hydrogenation of the C#C bond to C=C | -188.2
C#Cc1cc2ccc(C(=O)O)cc2o1 + chlorine, ClCl ⇌ C#Cc1cc2cc(Cl)c(C(=O)O)cc2o1 + hydrogen chloride, Cl: chlorination of the aromatic ring | -94.8
C#Cc1cc2ccc(C(C)(C)C)cc2o1 + chlorine, ClCl ⇌ C#Cc1cc2cc(Cl)c(C(C)(C)C)cc2o1 + hydrogen chloride, Cl: chlorination of the aromatic ring | -104.1
C#Cc1cc2ccc(C(C)=O)cc2o1 + nitric acid, O[N+](=O)[O-] ⇌ C#Cc1cc2ccc(C(C)=O)c([N+](=O)[O-])c2o1 + water, O: nitration of the aromatic ring with nitric acid | -80.3
C#Cc1cc2ccc(C(N)=O)cc2o1 + nitric acid, O[N+](=O)[O-] ⇌ C#Cc1oc2cc(C(N)=O)ccc2c1[N+](=O)[O-] + water, O: nitration of the aromatic ring with nitric acid | -103.9
C#Cc1cc2ccc(C)cc2o1 + hydrogen, [H][H] ⇌ C=Cc1cc2ccc(C)cc2o1: hydrogenation of the C#C bond to C=C | -187.7